# Enthalpies of homolysis, calculated (isolated molecules, 298.15 K, from a machine-learned potential, ±0.5 kcal/mol)

## CCc1ccnc(N)n1

bond	radicals formed	enthalpy of homolysis (kcal/mol)
C-C	[CH3] (methyl radical) + [CH2]c1ccnc(N)n1	80.3
C-C	[CH2]C (ethyl radical) + Nc1n[c]ccn1	98.9
C-N	CCc1ccn[c]n1 + [NH2] (amino radical)	110.8
C-H	[CH2]Cc1ccnc(N)n1 + [H] (hydrogen atom)	101.9
C-H	C[CH]c1ccnc(N)n1 + [H] (hydrogen atom)	88.4
C-H	CCc1[c]cnc(N)n1 + [H] (hydrogen atom)	115.5
C-H	CCc1c[c]nc(N)n1 + [H] (hydrogen atom)	106.4
N-H	CCc1ccnc([NH])n1 + [H] (hydrogen atom)	103.9

## O=C(O)CCBr

bond	radicals formed	enthalpy of homolysis (kcal/mol)
C-O	O=[C]CCBr + [OH] (hydroxyl radical)	109.5
C-C	O=[C]O + [CH2]CBr	90.0
C-C	[CH2]C(=O)O + [CH2]Br	85.5
C-Br	[CH2]CC(=O)O + [Br] (bromine atom)	70.2
O-H	[O]C(=O)CCBr + [H] (hydrogen atom)	110.8
C-H	O=C(O)[CH]CBr + [H] (hydrogen atom)	93.6
C-H	O=C(O)C[CH]Br + [H] (hydrogen atom)	99.3

## CCC(=O)c1cccc(C(F)(F)F)c1

bond	radicals formed	enthalpy of homolysis (kcal/mol)
C-C	[CH3] (methyl radical) + [CH2]C(=O)c1cccc(C(F)(F)F)c1	84.8
C-C	[CH2]C (ethyl radical) + O=[C]c1cccc(C(F)(F)F)c1	85.0
C-C	CC[C]=O + FC(F)(F)c1c[c]ccc1	98.0
C-C	CCC(=O)c1c[c]ccc1 + F[C](F)F	110.1
C-F	CCC(=O)c1cccc([C](F)F)c1 + [F] (fluorine atom)	119.3
C-H	[CH2]CC(=O)c1cccc(C(F)(F)F)c1 + [H] (hydrogen atom)	101.9
C-H	C[CH]C(=O)c1cccc(C(F)(F)F)c1 + [H] (hydrogen atom)	91.4
C-H	CCC(=O)c1[c]ccc(C(F)(F)F)c1 + [H] (hydrogen atom)	112.4
C-H	CCC(=O)c1c[c]cc(C(F)(F)F)c1 + [H] (hydrogen atom)	113.3
C-H	CCC(=O)c1cc[c]c(C(F)(F)F)c1 + [H] (hydrogen atom)	114.3
C-H	CCC(=O)c1[c]c(C(F)(F)F)ccc1 + [H] (hydrogen atom)	113.1

## CC(=O)NCNC(=O)NCC(=O)O

bond	radicals formed	enthalpy of homolysis (kcal/mol)
C-C	[CH3] (methyl radical) + O=[C]NCNC(=O)NCC(=O)O	89.1
C-N	C[C]=O (acetyl radical) + [NH]CNC(=O)NCC(=O)O	99.9
C-N	CC([NH])=O + [CH2]NC(=O)NCC(=O)O	94.4
C-N	[CH2]NC(C)=O + [NH]C(=O)NCC(=O)O	90.0
C-N	CC(=O)NC[NH] + O=[C]NCC(=O)O	98.1
C-N	CC(=O)NCN[C]=O + [NH]CC(=O)O	96.0
C-N	CC(=O)NCNC([NH])=O + [CH2]C(=O)O	87.8
C-C	[CH2]NC(=O)NCNC(C)=O + O=[C]O	86.2
C-O	CC(=O)NCNC(=O)NC[C]=O + [OH] (hydroxyl radical)	110.6
C-H	[CH2]C(=O)NCNC(=O)NCC(=O)O + [H] (hydrogen atom)	98.3
N-H	CC(=O)[N]CNC(=O)NCC(=O)O + [H] (hydrogen atom)	110.1
C-H	CC(=O)N[CH]NC(=O)NCC(=O)O + [H] (hydrogen atom)	93.4
N-H	CC(=O)NC[N]C(=O)NCC(=O)O + [H] (hydrogen atom)	105.9
N-H	CC(=O)NCNC(=O)[N]CC(=O)O + [H] (hydrogen atom)	105.6
C-H	CC(=O)NCNC(=O)N[CH]C(=O)O + [H] (hydrogen atom)	82.7
O-H	CC(=O)NCNC(=O)NCC([O])=O + [H] (hydrogen atom)	110.6